## Computed conformers of C=CCCSC[S@](C)=O (gas phase, atoms numbered as in the SMILES, hydrogens last, machine-learned potential, ±0.1 kcal/mol)

| conformer | shape | relative energy (kcal/mol) |
| --- | --- | --- |
| 1 | C1-C2-C3-C4 122°; C2-C3-C4-S5 -73°; C3-C4-S5-C6 84°; C4-S5-C6-S7 74°; S5-C6-S7-C8 58° | 0.00 |
| 2 | C1-C2-C3-C4 8°; C2-C3-C4-S5 74°; C3-C4-S5-C6 -174°; C4-S5-C6-S7 82°; S5-C6-S7-C8 62° | 0.20 |
| 3 | C1-C2-C3-C4 -125°; C2-C3-C4-S5 65°; C3-C4-S5-C6 179°; C4-S5-C6-S7 80°; S5-C6-S7-C8 60° | 0.31 |
| 4 | C1-C2-C3-C4 -115°; C2-C3-C4-S5 -177°; C3-C4-S5-C6 -73°; C4-S5-C6-S7 -75°; S5-C6-S7-C8 -73° | 0.34 |
| 5 | C1-C2-C3-C4 -115°; C2-C3-C4-S5 -178°; C3-C4-S5-C6 -178°; C4-S5-C6-S7 -76°; S5-C6-S7-C8 -74° | 0.61 |